Vibrations, calculated (isolated molecules, harmonic):

CC(C)COC(=O)[C@H](N)Cl, C6H12ClNO2

Frequencies (harmonic, cm-1): 24, 46, 79, 103, 151, 212, 225, 244, 260, 281, 310, 354, 397, 428, 429, 520, 609, 716, 784, 811, 846, 920, 935, 946, 967, 993, 1032, 1134, 1168, 1197, 1215, 1234, 1249, 1284, 1319, 1338, 1380, 1410, 1416, 1429, 1465, 1495, 1499, 1512, 1514, 1522, 1648, 1807, 3032, 3033, 3039, 3055, 3104, 3106, 3113, 3120, 3130, 3159, 3532, 3638
Zero-point energy: 484 kJ/mol
Entropy at 298.15 K (vibrations below 60 cm^-1 counted as 60): 452.2 J/(mol K)
Rotational constants (GHz): 2.148, 0.539, 0.466

NCCNC(=O)[C@H](N)C(F)(F)F, C5H10F3N3O

Frequencies (harmonic, cm-1): 19, 40, 62, 89, 116, 156, 232, 245, 268, 290, 292, 324, 351, 377, 485, 523, 526, 595, 597, 685, 702, 798, 824, 843, 892, 920, 938, 997, 1022, 1110, 1124, 1149, 1162, 1200, 1210, 1237, 1240, 1291, 1305, 1332, 1365, 1395, 1414, 1434, 1513, 1516, 1554, 1662, 1671, 1755, 3009, 3016, 3086, 3089, 3121, 3507, 3511, 3595, 3596, 3604
Zero-point energy: 454 kJ/mol
Entropy at 298.15 K (vibrations below 60 cm^-1 counted as 60): 470.0 J/(mol K)
Rotational constants (GHz): 1.936, 0.456, 0.410

C=C[C@]1(N)NC[C@]2(Cl)OCC[C@H]2[C@H]1NN, C9H17ClN4O

Frequencies (harmonic, cm-1): 72, 79, 107, 122, 142, 166, 197, 206, 260, 275, 313, 328, 351, 356, 362, 387, 404, 439, 455, 469, 531, 548, 610, 632, 696, 705, 726, 762, 791, 803, 842, 863, 911, 951, 956, 964, 976, 994, 1006, 1023, 1032, 1053, 1067, 1109, 1130, 1152, 1172, 1177, 1196, 1208, 1233, 1256, 1271, 1282, 1293, 1304, 1324, 1326, 1336, 1363, 1375, 1385, 1398, 1415, 1438, 1485, 1501, 1507, 1517, 1528, 1623, 1690, 1698, 3000, 3008, 3066, 3073, 3080, 3120, 3128, 3138, 3147, 3158, 3246, 3419, 3473, 3508, 3547, 3576, 3594
Zero-point energy: 723 kJ/mol
Entropy at 298.15 K (vibrations below 60 cm^-1 counted as 60): 491.4 J/(mol K)
Rotational constants (GHz): 0.730, 0.508, 0.418